# Reaction energies (calculated, isolated molecules, 298.15 K, ±0.8 kcal/mol)

reaction: type | ΔH (kcal/mol) | ΔG (kcal/mol)
- CC(=O)Oc1c[nH]c(C(F)(F)F)n1 + methane (C) ⇌ ethane (CC) + O=COc1c[nH]c(C(F)(F)F)n1: exchange of groups with methane | 10.5 | 10.3
- CC(=O)Oc1c[nH]c(C(F)(F)F)n1 + nitric acid (O[N+](=O)[O-]) ⇌ CC(=O)Oc1nc(C(F)(F)F)[nH]c1[N+](=O)[O-] + water (O): nitration of the aromatic ring with nitric acid | -23.8 | -22.0
- CC(=O)Oc1c[nH]c(C(F)(F)F)n1 + chlorine (ClCl) ⇌ O=C(CCl)Oc1c[nH]c(C(F)(F)F)n1 + hydrogen chloride (Cl): chlorination of a saturated carbon | -22.4 | -21.4
- CC(=O)Oc1c[nH]c(C(F)(F)F)n1 + water (O) ⇌ acetic acid (CC(=O)O) + Oc1c[nH]c(C(F)(F)F)n1: hydrolysis of the C(=O)-O bond | -2.6 | -4.0